# Conformers, computed (isolated molecules, atoms numbered as in the SMILES, hydrogens last, ±0.1 kcal/mol)

## Cl[C@@H]1CCCCCO1

conformer	shape	energy above the lowest (kcal/mol)
1	differs in other angles	0.00
2	differs in other angles	0.77
3	differs in other angles	1.86

## Cl[C@@H]1CCCCSC1

conformer	shape	energy above the lowest (kcal/mol)
1	differs in other angles	0.00
2	differs in other angles	1.16
3	differs in other angles	1.47
4	differs in other angles	3.77
5	differs in other angles	4.49